Calculated heats of reaction (isolated molecules, 298.15 K, ±0.8 kcal/mol)

reaction	ΔH (kcal/mol)	Gibbs energy of reaction (kcal/mol)
CCCCC(C)Cc1ccccc1 + nitric acid (O[N+](=O)[O-]) ⇌ CCCCC(C)Cc1ccccc1[N+](=O)[O-] + water (O)	-28.6	-26.7
CCCCC(C)Cc1ccccc1 + chlorine (ClCl) ⇌ CCCCC(C)(Cl)Cc1ccccc1 + hydrogen chloride (Cl)	-33.4	-31.8
CCCCC(C)Cc1ccccc1 + nitric acid (O[N+](=O)[O-]) ⇌ CCCCC(C)Cc1ccc([N+](=O)[O-])cc1 + water (O)	-31.2	-29.7
CCCCC(C)Cc1ccccc1 + chlorine (ClCl) ⇌ CCCCC(C)Cc1ccccc1Cl + hydrogen chloride (Cl)	-29.6	-28.4